Geometry, computed (gas phase, Å, at the energy minimum):

46
C17H24N2O2S
H -0.2134 -1.2570 0.3842
N 1.5128 -1.9332 -1.4677
C -0.7235 2.8245 -0.4589
H -0.2934 3.2467 2.8781
N 0.2721 -0.0357 -1.9192
H 0.8465 0.4134 -1.2273
H -3.6528 -0.0586 -1.0558
C 3.2368 -1.8689 2.6997
C 3.1985 -1.9167 0.2787
C -0.6343 2.8112 1.9496
H -3.0214 -0.6145 -2.6074
H -2.1524 -0.9962 -1.1286
C -1.8637 1.1104 0.7576
H 1.5376 -3.0896 3.1155
H 1.0609 -0.1904 2.2513
C 0.7940 -1.2488 2.2688
C 0.6419 -1.7551 0.8433
H -3.7248 2.2877 -2.0364
H 1.7178 -1.6854 4.1547
H -0.1897 -1.3143 2.7380
H -0.9713 0.2061 -3.5320
O 3.5540 -2.5072 1.4645
H -0.2210 1.6944 -2.9546
C -1.5207 1.6731 -0.4716
H 1.6328 -2.9031 -1.7137
H -2.4743 0.2200 0.7933
C -0.6922 0.7621 -2.6384
C 1.7897 -2.0260 3.1187
H 3.8147 -2.3207 -0.5147
C 0.5492 -1.3209 -2.2585
H -0.4380 3.2915 -1.3925
H 0.4131 -2.8267 0.8533
H -3.0797 1.6524 -3.5544
C -1.4296 1.6742 1.9558
C 1.8086 -1.5843 -0.1141
S 2.9253 -0.1164 0.1028
C -2.7407 -0.2268 -1.6287
H 0.3367 4.2723 0.7095
H 3.8905 -2.3570 3.4193
C -2.8079 2.0667 -2.5823
H 3.5082 -0.8132 2.6350
H -2.2805 3.0056 -2.7490
C -1.9502 1.0665 -1.8033
H -1.7124 1.2157 2.8935
C -0.2821 3.3860 0.7321
O 0.0288 -1.9140 -3.1880
SMILES: CC(C)(CNC(=O)N[C@@]12CCCCO[C@@H]1S2)c1ccccc1